Computed geometry (isolated molecules, Å, at the energy minimum)

28
C14H14
H -1.641 -1.450 -0.378
H -2.498 2.282 -2.095
H 2.449 -2.406 -2.779
H -0.743 1.247 3.540
C 1.359 0.876 -1.067
C -1.513 -0.515 0.174
C 2.145 -1.483 -2.305
C 1.306 -1.517 -1.197
C 0.113 0.706 1.631
C -0.033 -0.423 0.616
H 2.546 1.868 -2.551
H 0.174 -1.365 1.135
C 2.595 -0.263 -2.798
C -0.659 0.367 2.901
H 3.250 -0.231 -3.657
H -0.283 1.630 1.203
C -2.031 -0.159 2.596
H -0.109 -0.379 3.485
H 1.055 1.801 -0.599
H 0.963 -2.470 -0.813
C 2.200 0.915 -2.174
C -2.425 -0.537 1.380
H -3.441 -0.871 1.215
C 0.901 -0.341 -0.564
H -2.735 -0.224 3.417
C -2.217 1.488 -1.449
H 1.166 0.876 1.857
C -1.896 0.578 -0.727

Structure: C#C[C@@H]1C=CCC[C@@H]1c1ccccc1

28
C14H14
C -1.385 1.615 0.641
C -0.751 0.715 -3.218
C 0.632 -2.127 -1.731
H -2.321 1.179 0.317
C -0.176 0.093 -2.360
H 0.519 -4.161 -1.291
C 0.494 -0.681 -1.311
C 0.983 1.442 0.965
H 0.900 -2.305 -2.764
C -0.159 3.488 1.532
H -0.142 -1.410 2.003
C 0.426 -3.153 -0.905
C 0.064 -2.991 0.541
H 1.496 -0.256 -1.182
H -0.135 4.501 1.907
C 0.309 -1.568 1.023
H -1.249 1.271 -3.972
C -0.257 -0.552 0.030
H 1.954 3.179 1.760
C 1.015 2.744 1.449
H -2.276 3.490 1.182
H -1.302 -0.812 -0.164
C -0.218 0.860 0.556
H 1.384 -1.401 1.133
C -1.359 2.919 1.126
H 1.905 0.877 0.907
H -0.989 -3.258 0.682
H 0.637 -3.698 1.144

Structure: C#C[C@@H]1C=CCC[C@H]1c1ccccc1

25
C12H12O
C 0.139 1.084 -0.712
C 0.638 3.150 0.903
H 1.078 0.787 -1.191
C 0.428 2.217 0.170
H -2.349 -1.341 -2.464
C 0.676 -0.663 0.997
C -1.856 0.712 -2.184
H -1.194 0.220 0.732
C 0.796 -0.754 2.345
H -0.709 2.467 -2.219
H 3.538 -2.055 1.070
C -0.849 1.487 -1.783
H 0.829 3.968 1.552
H -2.992 -0.644 -0.998
H 2.499 -1.609 3.555
O 1.784 -1.188 0.395
C 2.612 -1.614 1.388
C 2.061 -1.376 2.601
H -2.535 1.087 -2.940
H -0.108 -1.462 -1.559
H -1.172 -2.087 -0.310
C -0.907 -1.189 -0.867
H 0.076 -0.407 3.065
C -0.376 -0.126 0.097
C -2.108 -0.664 -1.643

Structure: C#C[C@@H]1C=CCC[C@H]1c1ccco1

21
C9H10F2
C 0.372 0.887 -1.663
C 1.213 0.115 -0.974
H -1.769 1.771 0.874
H -2.849 -2.454 -0.225
F 2.728 -1.829 0.448
C 1.421 -1.631 0.776
H -0.407 0.090 2.051
C 1.033 -0.200 0.486
H 0.821 -2.367 0.245
C -0.833 1.544 -1.061
H 2.079 -0.314 -1.463
H 1.719 0.412 1.082
H -1.734 1.046 -1.430
H -0.062 2.209 0.836
H 0.559 1.052 -2.717
F 1.311 -1.876 2.110
C -2.151 -1.726 0.107
H -0.895 2.579 -1.399
C -0.799 1.496 0.461
C -1.357 -0.907 0.496
C -0.399 0.102 0.960

Structure: C#C[C@@H]1CCC=C[C@@H]1C(F)F

22
C9H11NO
H 1.323 0.081 -1.728
C 1.937 1.497 1.059
C -0.010 -1.048 -0.488
C -1.489 1.547 -0.331
H -1.014 0.693 -2.251
C -1.874 0.327 0.453
H 0.599 -1.338 2.014
N 1.080 -2.035 1.474
H -2.735 0.404 1.104
H 2.472 1.983 1.838
C 0.615 0.295 -0.927
C 1.073 -1.932 0.116
H 1.902 -2.449 1.877
H -2.384 2.004 -0.755
H -1.576 -1.685 0.947
C -1.219 -0.834 0.379
C 1.350 0.944 0.163
C -0.499 1.214 -1.441
H -0.304 -1.569 -1.403
H -0.068 2.125 -1.854
H -1.055 2.288 0.346
O 1.874 -2.511 -0.592

Structure: C#C[C@@H]1CCC=C[C@@H]1C(N)=O